Computed isomers of C9H13N11O2 (isolated molecules, 298.15 K, machine-learned potential, ±0.3 kcal/mol)

isomer	enthalpy above the lowest of these (kcal/mol)
Nc1cnn(/C=N/[C@]2(Oc3nnn(/C=N\O)n3)CCNC2)n1	0.0
Nc1cnn(/C=N/[C@]2(Oc3nnn(/C=N/O)n3)CCNC2)n1	0.1
Nc1cnn(/C=N\[C@]2(Oc3nnn(/C=N\O)n3)CCNC2)n1	3.6
Nc1cnn(/C=N\[C@]2(Oc3nnn(/C=N/O)n3)CCNC2)n1	4.1